Computed torsional profiles of N#Cc1ccc([C@@H]2CCOC2=O)cc1 (gas phase, the rest relaxed at each angle, atoms numbered as in the SMILES, hydrogens last, machine-learned potential, ±0.1 kcal/mol)

C5-C6-C7-C8 angle (degrees)  relative energy (kcal/mol)
-150                         0.9
-120                         0.2
-90                          0.1
-60                          0.7
-30                          0.6
0                            0.3
30                           0.9
60                           0.2
90                           0.1
120                          0.7
150                          0.7
180                          0.3